A molecule relaxed and distorted: calculated positions (Å); atoms in the order of the SMILES, hydrogens last

## C[S@](=O)CSCC#N

1.006 eV higher:
15
positions
C -0.652 2.316 -0.251
S -0.731 1.088 0.945
O 0.557 0.930 1.500
C -1.044 -0.346 -0.201
S 0.303 -0.666 -1.330
C 1.482 -1.545 -0.191
C 0.917 -2.692 0.429
N 0.287 -3.519 0.907
H -1.612 2.486 -0.711
H 0.098 2.100 -1.028
H -0.452 3.286 0.245
H -1.191 -1.111 0.358
H -1.901 -0.063 -0.752
H 2.285 -1.713 -0.741
H 1.821 -0.771 0.579

Relaxed:
15
positions
C -0.656 2.394 -0.280
S -0.765 1.107 0.960
O 0.602 0.941 1.512
C -1.047 -0.288 -0.178
S 0.307 -0.650 -1.297
C 1.449 -1.479 -0.153
C 0.832 -2.650 0.460
N 0.292 -3.545 0.955
H -1.620 2.507 -0.773
H 0.129 2.133 -0.988
H -0.399 3.305 0.253
H -1.262 -1.156 0.445
H -1.928 -0.060 -0.778
H 2.304 -1.782 -0.755
H 1.763 -0.779 0.617